# Calculated bonds broken and formed (gas phase, 298.15 K, bond dissociation enthalpies in kJ/mol, machine-learned potential, ±2 kJ/mol)

N#CC(=O)C=O + S → O=CC(=O)S + C#N: ΔH -37 kJ/mol
  broken: C-C in N#CC(=O)C=O 420, S-H in S 380
  formed: C-S in O=CC(=O)S 309, C-H in C#N 528

N#CCC(=O)C(=O)C1CO1 + [H][H] → N#CCC(=O)C=O + C1CO1: ΔH -8 kJ/mol
  broken: C-C in N#CCC(=O)C(=O)C1CO1 363, H-H in [H][H] 435
  formed: C-H in N#CCC(=O)C=O 371, C-H in C1CO1 435

N#CCC(=O)C(=O)CCl + CCl → C + N#CCC(=O)C(=O)C(Cl)Cl: ΔH 3 kJ/mol
  broken: H-C in N#CCC(=O)C(=O)CCl 365, C-Cl in CCl 350
  formed: H-C in C 438, C-Cl in N#CCC(=O)C(=O)C(Cl)Cl 274

N#Cc1ccc(C(=O)C(=O)C(=O)O)cc1 + N → N#Cc1ccc(C(N)=O)cc1 + O=CC(=O)O: ΔH -51 kJ/mol
  broken: C-C in N#Cc1ccc(C(=O)C(=O)C(=O)O)cc1 296, N-H in N 449
  formed: C-N in N#Cc1ccc(C(N)=O)cc1 414, C-H in O=CC(=O)O 382

N#Cc1ccc(C(=O)C(=O)CCO)cc1 + CCl → C + N#Cc1ccc(C(=O)C(=O)CCO)c(Cl)c1: ΔH -6 kJ/mol
  broken: H-C in N#Cc1ccc(C(=O)C(=O)CCO)cc1 472, C-Cl in CCl 350
  formed: H-C in C 438, C-Cl in N#Cc1ccc(C(=O)C(=O)CCO)c(Cl)c1 390

N#Cc1ccc(C(=O)C(=O)O)cc1 + C → CC(=O)C(=O)O + N#Cc1ccccc1: ΔH 9 kJ/mol
  broken: C-C in N#Cc1ccc(C(=O)C(=O)O)cc1 416, C-H in C 438
  formed: C-C in CC(=O)C(=O)O 372, C-H in N#Cc1ccccc1 473